# Computed bond lengths and angles of N#CC[C@H](CO)c1ccco1 (gas phase, atoms numbered as in the SMILES, hydrogens last)

bond: length (Å)
- N1#C2: 1.156
- C2-C3: 1.461
- C3-C4: 1.539
- C4-C5: 1.531
- C5-O6: 1.413
- C4-C7: 1.489
- C7:C8: 1.355
- C8:C9: 1.434
- C9:C10: 1.352
- C10:O11: 1.365
- O11:C7: 1.371

angle: value (degrees)
- N1-C2-C3: 178.2
- C2-C3-C4: 111.6
- C3-C4-C5: 109.7
- C3-C4-C7: 111.9
- C5-C4-C7: 112.3
- C4-C5-O6: 113.1
- C4-C7-C8: 133.5
- C4-C7-O11: 116.7
- C8-C7-O11: 109.9
- C7-C8-C9: 106.6
- C8-C9-C10: 106.2
- C9-C10-O11: 110.5
- C10-O11-C7: 106.9